Computed positions (Å) and forces (eV/Å, ±0.009), distorted molecules. Atoms in the order of the SMILES, hydrogens last

## CC(=O)CCC(=O)CNC(C)=O

Energy above the relaxed shape: 2.810 eV

| atom | x (Å) | y (Å) | z (Å) | Fx (eV/Å) | Fy (eV/Å) | Fz (eV/Å) |
| --- | --- | --- | --- | --- | --- | --- |
| C1 | 1.238 | -2.769 | 2.782 | 1.958 | -4.683 | 2.161 |
| C2 | 0.646 | -1.640 | 2.229 | -6.574 | 2.113 | -2.646 |
| O3 | -0.590 | -1.630 | 1.800 | 4.611 | -0.210 | 1.503 |
| C4 | 1.415 | -0.408 | 2.190 | 0.316 | 2.557 | 3.348 |
| C5 | 0.710 | 0.749 | 1.506 | -0.463 | 1.374 | 3.277 |
| C6 | 0.458 | 0.456 | 0.122 | -6.046 | 5.969 | 1.848 |
| O7 | 1.188 | -0.135 | -0.485 | 6.506 | -6.003 | -5.701 |
| C8 | -0.752 | 1.149 | -0.565 | -0.305 | 0.056 | 4.968 |
| N9 | -0.864 | 0.868 | -1.862 | 4.088 | -4.472 | -6.757 |
| C10 | -1.713 | 1.433 | -2.787 | 2.453 | 0.039 | 4.656 |
| C11 | -1.626 | 1.104 | -4.154 | 4.099 | 0.130 | -3.466 |
| O12 | -2.425 | 2.232 | -2.275 | -3.297 | 2.742 | -0.094 |
| H13 | 1.716 | -2.599 | 3.778 | -0.397 | 0.239 | -0.710 |
| H14 | 0.541 | -3.615 | 2.922 | 0.114 | 0.637 | -0.156 |
| H15 | 2.070 | -3.209 | 2.184 | -0.458 | 0.649 | 0.040 |
| H16 | 1.646 | -0.079 | 3.368 | -0.611 | -0.918 | -2.868 |
| H17 | 2.378 | -0.582 | 1.790 | 1.083 | -0.200 | -0.532 |
| H18 | 1.294 | 1.696 | 1.635 | -0.165 | -0.815 | -0.510 |
| H19 | -0.232 | 1.000 | 2.030 | 0.317 | -0.388 | -0.204 |
| H20 | -1.563 | 0.670 | -0.024 | -0.625 | 0.235 | 0.536 |
| H21 | -0.752 | 2.198 | -0.233 | -0.029 | -0.023 | -0.528 |
| H22 | -0.093 | 0.129 | -2.246 | -2.347 | 2.394 | 1.369 |
| H23 | -2.461 | 0.552 | -4.393 | -1.810 | -1.048 | -1.128 |
| H24 | -1.436 | 1.988 | -4.821 | -1.048 | -0.484 | 0.870 |
| H25 | -0.674 | 0.535 | -4.426 | -1.375 | 0.112 | 0.724 |

Bond to hydrogen, length, relaxed length, force on H away from its neighbour:
C1–H13 1.118 1.089 -0.766
C1–H14 1.105 1.086 -0.579
C1–H15 1.115 1.092 -0.619
C4–H16 1.245 1.092 -3.070
C4–H17 1.057 1.092 1.221
C5–H18 1.120 1.092 -0.834
C5–H19 1.107 1.089 -0.454
C8–H20 1.086 1.095 0.630
C8–H21 1.100 1.093 -0.181
N9–H22 1.135 1.006 -3.617
C11–H23 1.029 1.088 2.293
C11–H24 1.124 1.086 -1.074
C11–H25 1.142 1.088 -1.375

## Nc1ccc([C@H]2O[C@@H]2Br)cc1

Energy above the relaxed shape: 9.759 eV

| atom | x (Å) | y (Å) | z (Å) | Fx (eV/Å) | Fy (eV/Å) | Fz (eV/Å) |
| --- | --- | --- | --- | --- | --- | --- |
| N1 | -0.246 | 0.248 | 3.424 | 0.730 | -1.843 | 5.335 |
| C2 | -0.095 | 0.330 | 2.118 | -6.652 | -16.338 | 3.230 |
| C3 | -0.692 | -1.238 | 1.353 | 3.744 | 8.841 | 1.047 |
| C4 | -0.876 | -0.987 | 0.068 | -1.952 | -7.641 | -0.945 |
| C5 | -0.307 | -0.201 | -0.833 | 4.060 | 10.208 | 2.941 |
| C6 | -0.258 | -0.115 | -2.194 | -5.510 | -10.118 | -2.424 |
| O7 | -0.060 | 0.939 | -2.918 | -5.365 | 10.256 | -2.370 |
| C8 | 0.858 | 0.139 | -2.989 | 9.437 | -5.936 | -1.180 |
| Br9 | 1.332 | -0.923 | -4.670 | -0.574 | 0.721 | 0.766 |
| C10 | 0.311 | 1.196 | -0.266 | -2.952 | -6.648 | 4.527 |
| C11 | 0.250 | 1.142 | 1.329 | 3.815 | 8.003 | -12.717 |
| H12 | 0.440 | 0.901 | 3.842 | -0.765 | -0.809 | 0.735 |
| H13 | -0.370 | -0.805 | 4.017 | 0.890 | 4.410 | -2.843 |
| H14 | -1.309 | -1.732 | 1.930 | -2.628 | -3.055 | 2.702 |
| H15 | -1.276 | -2.043 | -0.312 | 0.093 | 2.270 | -0.395 |
| H16 | -1.058 | -1.040 | -2.757 | 2.131 | 2.749 | 1.473 |
| H17 | 1.848 | 0.300 | -2.500 | -0.761 | 0.282 | -0.611 |
| H18 | 0.660 | 2.068 | -0.749 | 0.312 | 0.417 | -0.636 |
| H19 | 0.764 | 1.854 | 1.792 | 1.948 | 4.235 | 1.363 |

Bond to hydrogen, length, relaxed length, force on H away from its neighbour:
N1–H12 1.035 1.006 -0.720
N1–H13 1.215 1.005 -5.301
C3–H14 0.979 1.082 4.792
C4–H15 1.191 1.083 -1.917
C6–H16 1.346 1.085 -3.771
C8–H17 1.116 1.082 -0.902
C10–H18 1.056 1.082 0.738
C11–H19 0.993 1.082 4.682